**Reaction enthalpies from bond strengths, computed (isolated molecules, 298.15 K, bond dissociation enthalpies in kJ/mol, from a machine-learned potential, ±2 kJ/mol)**

CC#CC=C=CCF + S → FCC=C=CS + C#CC
Broken: C-C in CC#CC=C=CCF 481.0, S-H in S 380.5
Formed: C-S in FCC=C=CS 268.4, C-H in C#CC 558.1
ΔH = 861.5 - 826.5 = 35.0 kJ/mol